Molecules relaxed and distorted, calculated positions (bohr). Atoms in the order of the SMILES, hydrogens last

## OOC/C=C/c1cccs1

Relaxed:
Positions:
O1 1.524 -5.820 -3.089
O2 -0.065 -4.705 -5.011
C3 -2.003 -3.348 -3.718
C4 -1.024 -1.011 -2.486
C5 -0.936 -0.724 0.027
C6 0.026 1.460 1.380
C7 0.077 1.775 3.954
C8 1.147 4.114 4.711
C9 1.898 5.540 2.697
S10 1.306 4.056 -0.118
H11 2.782 -4.516 -2.869
H12 -3.338 -2.906 -5.225
H13 -2.909 -4.595 -2.349
H14 -0.318 0.464 -3.727
H15 -1.639 -2.238 1.218
H16 -0.637 0.364 5.243
H17 1.352 4.709 6.651
H18 2.764 7.381 2.713

0.4137 hartree higher:
Positions:
O1 1.613 -5.553 -3.057
O2 -0.382 -4.676 -5.115
C3 -2.002 -3.337 -3.715
C4 -1.310 -1.471 -2.417
C5 -0.972 -0.324 -0.039
C6 -0.047 1.411 1.464
C7 -0.102 1.640 3.757
C8 0.867 3.909 4.380
C9 2.042 5.818 2.987
S10 1.131 4.300 -0.042
H11 2.636 -4.560 -2.942
H12 -3.260 -2.537 -5.232
H13 -3.238 -4.274 -2.546
H14 -0.358 0.679 -3.751
H15 -1.681 -2.429 1.321
H16 -0.726 0.311 5.129
H17 1.074 4.879 6.996
H18 2.690 7.596 2.798

## C=C[C@H](N/C=C/CC(C)=O)C(=C)C

0.4001 hartree higher:
Positions:
C1 0.647 6.803 2.456
C2 -1.479 5.367 3.013
C3 -1.263 2.622 1.944
N4 0.518 1.541 0.293
C5 0.518 -1.315 0.186
C6 1.490 -1.699 -1.806
C7 1.681 -4.564 -2.260
C8 4.469 -5.357 -2.856
C9 6.017 -5.785 -0.219
O10 5.448 -5.909 -5.053
C11 -4.337 2.193 0.625
C12 -5.735 0.484 2.008
C13 -4.248 2.788 -1.832
H14 1.974 5.960 1.285
H15 0.447 8.749 2.898
H16 -3.258 5.945 3.793
H17 -1.393 1.878 3.981
H18 1.169 2.771 -0.993
H19 0.216 -2.444 1.500
H20 2.006 -1.115 -3.534
H21 1.028 -5.296 -3.692
H22 1.184 -5.803 -1.001
H23 5.281 -6.952 0.882
H24 7.947 -5.826 -0.826
H25 5.647 -3.968 1.139
H26 -5.476 -0.067 4.074
H27 -7.448 -0.011 1.933
H28 -4.097 4.577 -1.607
H29 -3.151 1.926 -3.080
H30 -6.342 2.810 -2.451

Relaxed:
Positions:
C1 0.670 6.677 2.314
C2 -1.333 5.227 2.773
C3 -1.558 2.457 2.164
N4 0.601 1.598 0.686
C5 0.678 -0.966 0.115
C6 1.485 -1.974 -2.060
C7 1.775 -4.767 -2.461
C8 4.558 -5.437 -2.703
C9 6.035 -5.623 -0.277
O10 5.531 -5.749 -4.751
C11 -4.073 1.919 0.896
C12 -5.884 0.662 2.116
C13 -4.367 2.845 -1.764
H14 2.373 5.929 1.474
H15 0.655 8.654 2.821
H16 -2.995 6.036 3.655
H17 -1.527 1.412 3.949
H18 0.921 2.705 -0.837
H19 0.073 -2.180 1.651
H20 2.056 -0.747 -3.603
H21 0.844 -5.368 -4.195
H22 0.954 -5.780 -0.863
H23 5.378 -7.260 0.790
H24 8.035 -5.823 -0.681
H25 5.699 -3.956 0.885
H26 -5.600 -0.020 4.022
H27 -7.693 0.285 1.243
H28 -3.918 4.854 -1.902
H29 -3.084 1.833 -3.024
H30 -6.286 2.552 -2.438

## O=C1C[C@H](B(O)O)C(=O)N1

0.0476 hartree higher:
Positions:
O1 5.354 -2.991 -0.787
C2 3.533 -1.580 -0.807
C3 2.312 -0.243 1.428
C4 -0.084 1.187 0.116
B5 -2.752 0.878 1.515
O6 -4.907 1.048 0.325
O7 -2.618 0.256 4.155
C8 -0.204 0.370 -2.491
O9 -1.767 0.780 -3.981
N10 1.858 -1.318 -3.114
H11 3.752 1.197 1.916
H12 1.867 -1.542 2.990
H13 0.244 3.221 -0.004
H14 -4.453 1.252 -1.571
H15 -4.330 0.199 4.698
H16 2.188 -2.201 -4.583

Relaxed:
Positions:
O1 5.300 -2.987 -0.795
C2 3.439 -1.684 -0.819
C3 2.306 -0.164 1.329
C4 -0.014 1.147 0.196
B5 -2.665 0.773 1.563
O6 -4.865 0.972 0.279
O7 -2.652 0.283 4.082
C8 -0.136 0.234 -2.504
O9 -1.753 0.734 -4.048
N10 1.895 -1.332 -2.918
H11 3.730 1.140 2.033
H12 1.835 -1.444 2.869
H13 0.263 3.195 0.082
H14 -4.564 1.199 -1.511
H15 -4.332 0.124 4.750
H16 2.215 -2.190 -4.587

## O=C(/C=C/CO)c1ccccc1

Relaxed:
Positions:
O1 -0.222 -0.757 4.248
C2 -0.162 -0.480 1.962
C3 -1.506 -2.252 0.250
C4 -3.197 -3.875 1.179
C5 -4.620 -5.766 -0.360
O6 -3.879 -5.887 -2.921
C7 1.287 1.660 0.828
C8 0.953 2.440 -1.668
C9 2.309 4.487 -2.607
C10 4.020 5.749 -1.067
C11 4.363 4.977 1.428
C12 2.995 2.953 2.372
H13 -1.114 -2.214 -1.753
H14 -3.579 -3.844 3.192
H15 -6.622 -5.277 -0.365
H16 -4.470 -7.620 0.548
H17 -2.179 -6.507 -2.984
H18 -0.388 1.491 -2.880
H19 2.026 5.093 -4.536
H20 5.081 7.332 -1.801
H21 5.689 5.962 2.628
H22 3.212 2.339 4.307

0.0108 hartree higher:
Positions:
O1 -0.222 -0.757 4.248
C2 -0.162 -0.480 1.962
C3 -1.506 -2.252 0.250
C4 -3.197 -3.875 1.179
C5 -4.620 -5.766 -0.360
O6 -3.879 -5.887 -2.921
C7 1.287 1.660 0.828
C8 0.953 2.440 -1.668
C9 2.309 4.487 -2.607
C10 4.020 5.749 -1.067
C11 4.363 4.977 1.428
C12 3.013 2.904 2.527
H13 -1.114 -2.214 -1.753
H14 -3.579 -3.844 3.192
H15 -6.622 -5.277 -0.365
H16 -4.470 -7.620 0.548
H17 -2.179 -6.507 -2.984
H18 -0.388 1.491 -2.880
H19 2.026 5.093 -4.536
H20 5.081 7.332 -1.801
H21 5.689 5.962 2.628
H22 3.212 2.339 4.307